Molecules relaxed and distorted, computed positions (Å). Atoms in the order of the SMILES, hydrogens last

COC/C=C(\B(O)O)C1CC1:

Relaxed:
| atom | x (Å) | y (Å) | z (Å) |
| --- | --- | --- | --- |
| C1 | 2.928 | -1.199 | 0.773 |
| O2 | 2.698 | -0.213 | -0.216 |
| C3 | 1.793 | -0.657 | -1.234 |
| C4 | 0.403 | -0.930 | -0.724 |
| C5 | -0.468 | 0.000 | -0.285 |
| B6 | -0.094 | 1.538 | -0.259 |
| O7 | 1.161 | 2.006 | -0.057 |
| O8 | -1.089 | 2.458 | -0.443 |
| C9 | -1.791 | -0.474 | 0.197 |
| C10 | -2.576 | 0.267 | 1.254 |
| C11 | -3.084 | 0.224 | -0.153 |
| H12 | 3.644 | -0.783 | 1.476 |
| H13 | 2.007 | -1.456 | 1.299 |
| H14 | 3.347 | -2.100 | 0.320 |
| H15 | 1.797 | 0.141 | -1.973 |
| H16 | 2.205 | -1.557 | -1.698 |
| H17 | 0.093 | -1.972 | -0.716 |
| H18 | 1.825 | 1.309 | 0.072 |
| H19 | -0.734 | 3.348 | -0.395 |
| H20 | -1.867 | -1.553 | 0.253 |
| H21 | -2.178 | 1.209 | 1.600 |
| H22 | -3.075 | -0.327 | 2.004 |
| H23 | -3.017 | 1.134 | -0.727 |
| H24 | -3.929 | -0.412 | -0.370 |

4.861 eV higher:
| atom | x (Å) | y (Å) | z (Å) |
| --- | --- | --- | --- |
| C1 | 2.899 | -1.238 | 0.694 |
| O2 | 2.781 | -0.280 | -0.171 |
| C3 | 1.710 | -0.557 | -1.268 |
| C4 | 0.405 | -0.989 | -0.721 |
| C5 | -0.475 | 0.002 | -0.230 |
| B6 | -0.214 | 1.571 | -0.229 |
| O7 | 1.277 | 2.056 | -0.036 |
| O8 | -1.058 | 2.425 | -0.272 |
| C9 | -1.696 | -0.388 | 0.188 |
| C10 | -2.589 | 0.274 | 1.191 |
| C11 | -3.065 | 0.350 | -0.120 |
| H12 | 3.548 | -0.696 | 1.515 |
| H13 | 2.015 | -1.461 | 1.259 |
| H14 | 3.288 | -2.192 | 0.269 |
| H15 | 1.880 | 0.112 | -1.890 |
| H16 | 2.157 | -1.645 | -1.730 |
| H17 | 0.041 | -1.955 | -0.753 |
| H18 | 1.870 | 1.280 | 0.006 |
| H19 | -0.656 | 3.358 | -0.365 |
| H20 | -2.054 | -1.574 | 0.175 |
| H21 | -2.078 | 1.124 | 1.680 |
| H22 | -3.097 | -0.279 | 1.965 |
| H23 | -3.079 | 1.128 | -0.775 |
| H24 | -3.969 | -0.433 | -0.357 |

CC(=O)CC[C@H](N=O)c1ccco1:

Relaxed:
| atom | x (Å) | y (Å) | z (Å) |
| --- | --- | --- | --- |
| C1 | 3.015 | -0.927 | 2.358 |
| C2 | 2.186 | -0.824 | 1.108 |
| O3 | 2.597 | -0.279 | 0.106 |
| C4 | 0.805 | -1.444 | 1.165 |
| C5 | -0.093 | -1.041 | 0.007 |
| C6 | -0.464 | 0.443 | 0.025 |
| N7 | -1.291 | 0.664 | 1.261 |
| O8 | -0.687 | 1.239 | 2.134 |
| C9 | -1.273 | 0.852 | -1.146 |
| C10 | -1.274 | 1.976 | -1.908 |
| C11 | -2.310 | 1.804 | -2.879 |
| C12 | -2.859 | 0.591 | -2.626 |
| O13 | -2.242 | -0.006 | -1.573 |
| H14 | 4.034 | -0.607 | 2.160 |
| H15 | 3.007 | -1.947 | 2.743 |
| H16 | 2.575 | -0.290 | 3.126 |
| H17 | 0.950 | -2.529 | 1.160 |
| H18 | 0.356 | -1.214 | 2.133 |
| H19 | -1.009 | -1.630 | 0.020 |
| H20 | 0.417 | -1.236 | -0.935 |
| H21 | 0.425 | 1.071 | 0.095 |
| H22 | -0.611 | 2.816 | -1.792 |
| H23 | -2.602 | 2.486 | -3.658 |
| H24 | -3.654 | 0.031 | -3.082 |

0.506 eV higher:
| atom | x (Å) | y (Å) | z (Å) |
| --- | --- | --- | --- |
| C1 | 3.015 | -0.927 | 2.358 |
| C2 | 2.219 | -0.780 | 1.027 |
| O3 | 2.597 | -0.279 | 0.106 |
| C4 | 0.805 | -1.444 | 1.165 |
| C5 | -0.093 | -1.041 | 0.007 |
| C6 | -0.464 | 0.443 | 0.025 |
| N7 | -1.291 | 0.664 | 1.261 |
| O8 | -0.687 | 1.239 | 2.134 |
| C9 | -1.273 | 0.852 | -1.146 |
| C10 | -1.274 | 1.976 | -1.908 |
| C11 | -2.310 | 1.804 | -2.879 |
| C12 | -2.859 | 0.591 | -2.626 |
| O13 | -2.242 | -0.006 | -1.573 |
| H14 | 4.034 | -0.607 | 2.160 |
| H15 | 3.007 | -1.947 | 2.743 |
| H16 | 2.575 | -0.290 | 3.126 |
| H17 | 0.950 | -2.529 | 1.160 |
| H18 | 0.356 | -1.214 | 2.133 |
| H19 | -1.009 | -1.630 | 0.020 |
| H20 | 0.417 | -1.236 | -0.935 |
| H21 | 0.425 | 1.071 | 0.095 |
| H22 | -0.611 | 2.816 | -1.792 |
| H23 | -2.602 | 2.486 | -3.658 |
| H24 | -3.654 | 0.031 | -3.082 |